Distorted molecules: calculated positions (Å) and forces (eV/Å, ±0.009); atoms in the order of the SMILES, hydrogens last

C=C[C@@H](C=O)/C=C\C(=O)OC:

Energy above the relaxed shape: 7.479 eV

atom x y z Fx Fy Fz
C1 -1.072 -0.626 2.470 0.024 0.602 -7.132
C2 -1.872 -0.181 1.215 7.591 -3.830 9.704
C3 -1.550 -0.887 0.115 7.163 1.487 -7.123
C4 -2.540 -1.771 -0.355 -5.132 10.055 -13.106
O5 -3.455 -1.488 -1.504 5.348 -1.765 6.764
C6 -1.047 0.298 -0.951 -5.173 -1.327 -0.374
C7 0.028 0.915 -1.347 2.563 -1.265 2.303
C8 1.308 0.625 -0.674 0.507 -1.748 0.624
O9 1.389 -0.230 0.197 0.039 0.360 0.197
O10 2.354 1.246 -1.148 1.530 2.664 -0.232
C11 3.736 1.213 -0.439 -3.320 -6.494 -6.743
H12 0.011 -1.156 2.270 -3.144 1.370 0.819
H13 -1.401 -0.166 3.326 -0.128 0.697 2.325
H14 -2.705 0.251 1.414 -5.359 3.043 0.752
H15 -0.465 -1.348 0.116 -2.234 -0.037 0.928
H16 -2.621 -2.529 0.116 -1.791 -10.043 5.598
H17 -1.918 0.712 -1.485 0.003 -0.480 0.316
H18 -0.044 1.674 -2.023 -0.016 1.859 -1.747
H19 3.589 1.244 0.511 -0.548 1.108 5.920
H20 4.358 1.784 -1.024 1.120 1.624 -0.684
H21 3.862 0.071 -0.702 0.958 2.119 0.892

C[C@@H](CCCO)C(=O)N=[N+]=[N-]:

Energy above the relaxed shape: 0.455 eV

atom x y z Fx Fy Fz
C1 2.247 0.929 0.470 -0.019 -0.001 -0.010
C2 0.977 0.219 -0.016 0.014 0.018 -0.012
C3 0.587 -0.911 0.931 -0.022 -0.021 0.005
C4 -0.346 -1.974 0.353 -0.001 -0.032 0.001
C5 -1.708 -1.483 -0.084 0.150 0.002 -0.047
O6 -1.543 -0.749 -1.298 7.816 -3.768 2.318
C7 -0.107 1.260 -0.122 0.000 0.046 0.008
O8 -0.945 1.498 0.712 0.015 -0.015 -0.022
N9 0.036 2.030 -1.320 -0.001 -0.029 0.021
N10 -0.829 2.923 -1.406 0.006 -0.005 -0.001
N11 -1.579 3.746 -1.565 -0.010 0.012 0.002
H12 2.103 1.310 1.481 0.000 0.007 0.011
H13 2.509 1.761 -0.181 0.002 -0.005 0.005
H14 3.078 0.226 0.484 0.007 -0.002 0.000
H15 1.149 -0.166 -1.021 0.002 -0.006 -0.011
H16 0.139 -0.474 1.826 -0.001 0.007 0.010
H17 1.505 -1.408 1.249 0.006 0.000 -0.001
H18 -0.495 -2.746 1.109 0.006 -0.004 0.016
H19 0.129 -2.458 -0.505 -0.015 0.010 0.014
H20 -2.371 -2.335 -0.254 -0.002 0.001 -0.012
H21 -2.146 -0.844 0.687 -0.008 0.016 -0.015
H22 -2.285 -0.403 -1.500 -7.940 3.771 -2.277

O=C(O)C[C@@H](O)COP(=O)(O)O:

Energy above the relaxed shape: 0.817 eV

atom x y z Fx Fy Fz
O1 -1.464 2.790 0.521 -0.049 0.016 -0.008
C2 -0.272 2.642 0.655 0.060 -0.031 0.012
O3 0.574 3.674 0.753 0.012 -0.022 0.006
C4 0.432 1.317 0.715 0.006 0.016 0.017
C5 -0.539 0.167 0.931 -0.028 -0.004 -0.007
O6 -1.508 0.116 -0.112 0.010 0.002 0.047
C7 0.173 -1.167 0.973 0.053 -0.005 -0.036
O8 0.966 -1.357 -0.201 -0.206 0.003 0.413
P9 0.363 -2.221 -1.398 -1.841 1.216 1.062
O10 -0.314 -3.432 -0.952 0.307 -0.162 -0.152
O11 1.563 -2.260 -2.326 3.889 -6.297 -1.119
O12 -0.449 -1.199 -2.261 -0.824 0.400 0.303
H13 0.044 4.478 0.673 -0.015 0.027 -0.003
H14 0.967 1.176 -0.226 0.006 -0.006 -0.015
H15 1.184 1.352 1.504 -0.016 0.003 -0.010
H16 -1.052 0.294 1.890 0.000 0.009 0.007
H17 -1.953 0.973 -0.106 -0.001 0.003 -0.001
H18 0.855 -1.190 1.821 -0.008 0.001 0.023
H19 -0.550 -1.977 1.070 -0.003 0.008 0.017
H20 1.916 -3.356 -2.259 -1.287 4.876 -0.433
H21 -0.996 -0.640 -1.677 -0.066 -0.053 -0.122

FC(F)(F)c1ccc(CC(=S)OCBr)cc1:

Energy above the relaxed shape: 0.297 eV

atom x y z Fx Fy Fz
F1 -1.268 3.945 2.250 0.011 -0.007 0.007
C2 -0.327 2.999 2.385 -0.029 -0.001 0.017
F3 -0.509 2.448 3.592 0.000 0.008 -0.001
F4 0.855 3.623 2.408 -0.019 -0.025 -0.013
C5 -0.412 1.978 1.291 -0.084 -0.219 -0.197
C6 0.583 1.875 0.330 0.042 0.011 0.003
C7 0.460 0.936 -0.688 -0.267 -0.004 0.200
C8 -0.654 0.104 -0.751 -1.489 -0.519 0.644
C9 -0.777 -0.942 -1.834 0.125 -0.020 -0.121
C10 -0.103 -2.209 -1.382 -0.004 0.006 -0.015
S11 -0.854 -3.468 -0.690 0.006 0.006 -0.003
O12 1.225 -2.097 -1.597 0.012 -0.010 0.010
C13 2.075 -3.093 -1.096 -0.003 -0.021 0.011
Br14 2.493 -2.776 0.770 -0.006 0.002 -0.008
C15 -1.714 0.160 0.223 5.625 4.328 0.348
C16 -1.528 1.147 1.243 -0.912 -1.323 -0.810
H17 1.448 2.518 0.376 -0.005 0.004 -0.004
H18 1.237 0.849 -1.434 -0.032 -0.037 -0.016
H19 -1.821 -1.158 -2.037 0.004 0.003 -0.007
H20 -0.293 -0.594 -2.747 0.000 -0.026 -0.027
H21 3.003 -3.014 -1.645 0.005 0.005 -0.004
H22 1.617 -4.075 -1.154 0.001 0.015 0.000
H23 -2.505 -0.442 0.188 -3.029 -2.298 -0.128
H24 -2.299 1.231 1.997 0.047 0.124 0.111

CS/C=C/C(=O)CC(C)C:

Energy above the relaxed shape: 4.956 eV

atom x y z Fx Fy Fz
C1 1.930 2.554 4.208 2.365 6.294 -4.965
S2 0.526 2.927 3.069 -0.460 -1.506 -1.258
C3 0.612 1.588 1.724 10.743 1.781 11.028
C4 -0.116 1.288 0.815 -0.638 -5.682 -6.300
C5 0.234 0.138 -0.122 2.351 2.216 3.862
O6 1.316 -0.353 0.065 0.803 -1.425 -0.604
C7 -0.636 -0.103 -1.171 -5.804 -1.816 -2.272
C8 -0.444 -1.377 -2.024 -3.238 3.610 -0.951
C9 -0.763 -2.467 -1.222 0.546 -7.654 5.579
C10 -1.413 -1.378 -3.254 1.021 4.839 2.276
H11 1.930 1.645 4.614 0.012 -3.342 1.817
H12 1.886 3.487 4.836 0.001 -1.444 0.010
H13 2.954 2.828 3.481 -2.642 -1.348 2.289
H14 1.738 0.960 2.017 -3.560 1.658 -1.340
H15 -0.910 1.781 0.688 -6.442 3.619 -1.376
H16 -1.786 -0.115 -0.813 2.424 0.206 -0.402
H17 -0.598 0.762 -1.784 0.031 1.047 -0.814
H18 0.540 -1.254 -2.268 2.640 -0.738 -1.194
H19 -0.563 -3.565 -1.555 0.046 1.959 -0.391
H20 -0.254 -2.547 -0.203 0.638 0.644 -1.309
H21 -1.702 -2.697 -0.684 -0.928 1.343 -1.398
H22 -2.459 -1.274 -2.945 0.306 -0.355 -0.114
H23 -1.123 -0.479 -3.842 -0.541 -0.458 0.097
H24 -1.181 -2.166 -3.813 0.324 -3.451 -2.270

O=C/C=C\C1CCC1:

Energy above the relaxed shape: 3.594 eV

atom x y z Fx Fy Fz
O1 -3.204 -2.085 -1.754 3.133 1.876 2.096
C2 -2.250 -1.393 -1.244 -3.409 -0.275 -3.787
C3 -1.466 -1.716 -0.147 -3.432 -5.233 1.905
C4 -0.522 -1.190 0.530 2.325 6.999 -4.297
C5 0.036 0.177 -0.111 2.594 -1.292 3.753
C6 0.316 1.345 0.947 -9.065 -1.469 5.161
C7 1.477 1.734 0.376 9.703 1.659 -2.202
C8 1.793 0.338 -0.160 -4.139 -1.194 -3.603
H9 -1.978 -0.467 -1.716 -0.223 0.644 -0.713
H10 -1.894 -2.604 0.300 0.152 -0.732 -0.001
H11 0.083 -1.589 1.219 1.473 -1.550 2.912
H12 -0.445 0.495 -1.018 0.022 0.102 -0.192
H13 -0.629 2.083 1.200 2.370 -1.257 -1.070
H14 0.418 0.891 2.042 0.186 0.482 -2.330
H15 1.460 2.448 -0.497 -0.144 -0.616 1.131
H16 2.468 1.878 0.999 -2.244 1.156 -0.550
H17 2.259 -0.493 0.277 0.549 -0.470 2.251
H18 2.090 0.098 -1.180 0.149 1.168 -0.463

CC(C)CC=C=O:

Energy above the relaxed shape: 1.663 eV

atom x y z Fx Fy Fz
C1 -0.929 -1.563 -0.881 1.684 -3.241 -0.123
C2 -0.402 -0.717 0.253 1.628 3.584 -3.266
C3 1.115 -0.947 0.476 -3.608 -0.517 7.050
C4 -0.441 0.828 -0.333 -1.606 -2.332 -1.477
C5 -0.197 1.846 0.664 6.899 3.020 -3.828
C6 0.919 2.708 0.580 -5.466 -4.484 0.267
O7 1.821 3.372 0.422 2.479 1.964 -0.270
H8 -1.929 -1.399 -1.189 -1.094 0.453 0.055
H9 -0.319 -1.550 -1.852 -0.473 0.256 1.551
H10 -0.878 -2.670 -0.510 -0.183 1.640 -0.849
H11 -1.091 -0.654 1.069 0.120 -0.591 0.910
H12 1.202 -1.951 0.915 0.385 0.112 -0.151
H13 1.500 -0.233 1.298 -0.483 -0.962 -1.493
H14 1.647 -0.900 -0.341 2.573 0.482 -4.389
H15 -1.476 0.958 -0.726 0.376 -0.044 0.290
H16 0.155 0.881 -1.276 0.061 0.041 0.995
H17 -0.718 1.965 1.465 -3.290 0.615 4.728

C#CCC(=O)/C=C(\O)C(F)(F)F:

Energy above the relaxed shape: 1.088 eV

atom x y z Fx Fy Fz
C1 0.543 -3.210 -1.004 -1.991 -4.014 0.730
C2 1.023 -2.173 -1.258 2.276 4.044 0.023
C3 1.662 -0.840 -1.358 -2.226 -0.009 -3.272
C4 0.762 0.332 -0.906 4.085 1.179 -1.905
O5 1.041 1.460 -1.398 -1.041 -1.407 0.435
C6 -0.024 0.160 0.205 -2.394 -2.182 2.379
C7 -0.753 1.155 0.696 -0.726 4.120 0.602
O8 -0.654 2.468 0.291 -0.523 -2.170 0.578
C9 -1.706 1.082 1.906 -0.984 3.739 -4.838
F10 -1.341 1.895 2.822 0.482 1.784 1.636
F11 -1.760 -0.053 2.345 -0.566 -5.833 2.339
F12 -2.997 1.451 1.477 1.602 -0.317 0.527
H13 0.075 -4.165 -0.822 0.309 0.584 -0.145
H14 2.611 -0.749 -0.898 0.830 -0.106 0.653
H15 1.803 -0.637 -2.479 0.113 -0.199 1.552
H16 -0.183 -0.810 0.717 0.370 0.581 -0.846
H17 -0.012 2.422 -0.442 0.385 0.204 -0.447